Electron affinities of radicals (computed, isolated molecules, 298.15 K, machine-learned potential, ±0.6 kcal/mol):

| radical | anion | electron affinity (kcal/mol) |
| --- | --- | --- |
| [CH2]S(=O)(=O)c1cccc(CCCN)c1 | [CH2-]S(=O)(=O)c1cccc(CCCN)c1 | 54.6 |
| CS(=O)(=O)c1cccc(CCC[NH])c1 | CS(=O)(=O)c1cccc(CCC[NH-])c1 | 30.1 |
| [CH2]S(=O)(=O)c1cccc(CCCO)c1 | [CH2-]S(=O)(=O)c1cccc(CCCO)c1 | 54.2 |
| CS(=O)(=O)c1cccc(CCC[O])c1 | CS(=O)(=O)c1cccc(CCC[O-])c1 | 60.1 |